Reaction enthalpies from bond strengths (calculated, gas phase, 298.15 K, bond dissociation enthalpies in kcal/mol, machine-learned potential, ±0.5 kcal/mol):

CS(=O)(=O)Oc1ccccc1 + CCl → Cc1cccc(OS(C)(=O)=O)c1 + Cl; broken C-H in CS(=O)(=O)Oc1ccccc1 113.1, C-Cl in CCl 83.6; formed C-C in Cc1cccc(OS(C)(=O)=O)c1 104.0, H-Cl in Cl 103.0; ΔH 196.7 - 207.0 = -10.3 kcal/mol

CS(=O)(=O)c1ccccc1 + CCl → Cc1ccccc1S(C)(=O)=O + Cl; broken C-H in CS(=O)(=O)c1ccccc1 114.4, C-Cl in CCl 83.6; formed C-C in Cc1ccccc1S(C)(=O)=O 103.8, H-Cl in Cl 103.0; ΔH 198.0 - 206.8 = -8.8 kcal/mol

CSc1ccccc1 + Cl → CCl + Sc1ccccc1; broken C-S in CSc1ccccc1 66.3, Cl-H in Cl 103.0; formed C-Cl in CCl 83.6, S-H in Sc1ccccc1 80.4; ΔH 169.3 - 164.0 = 5.3 kcal/mol

ClCc1ccccc1 + ClCl → ClCCl + Clc1ccccc1; broken C-C in ClCc1ccccc1 100.6, Cl-Cl in ClCl 57.8; formed C-Cl in ClCCl 78.8, C-Cl in Clc1ccccc1 96.9; ΔH 158.4 - 175.7 = -17.3 kcal/mol

FC(F)c1ccccc1 + S → Sc1ccccc1 + FCF; broken C-C in FC(F)c1ccccc1 105.7, S-H in S 90.9; formed C-S in Sc1ccccc1 87.6, C-H in FCF 101.6; ΔH 196.6 - 189.2 = 7.4 kcal/mol